# Tautomers (computed, gas phase, 298.15 K, ±2 kJ/mol)

tautomer A: tautomer B; ΔH (A to B) (kJ/mol); ΔG (A to B) (kJ/mol); B at equilibrium (%)
COC(=CC(=N)O)NCc1ccc([N+](=O)[O-])cc1: COC(CC(N)=O)=NCc1ccc([N+](=O)[O-])cc1; -62.3; -65.1; >99
COC(CC(=N)O)=NCc1ccc([N+](=O)[O-])cc1: COC(CC(N)=O)=NCc1ccc([N+](=O)[O-])cc1; -55.4; -56.9; >99
COC(C=C(N)O)=NCc1ccc([N+](=O)[O-])cc1: COC(CC(N)=O)=NCc1ccc([N+](=O)[O-])cc1; -56.5; -58.2; >99
COC(=CC(N)=O)NCc1ccc([N+](=O)[O-])cc1: COC(CC(N)=O)=NCc1ccc([N+](=O)[O-])cc1; -45.2; -44.9; >99
N#CC(CO)C(O)=NCC1CC1: N#CC(CO)C(=O)NCC1CC1; -74.0; -74.5; >99
N#CC(CO)=C(O)NCC1CC1: N#CC(CO)C(=O)NCC1CC1; -69.3; -66.1; >99
N#Cc1ccc(=O)[nH]n1: N#Cc1ccc(O)nn1; 22.0; 22.5; <1
N=C(C(=O)NCCO)C(O)O: NC(C(=O)O)C(=O)NCCO; -99.1; -94.4; >99
NC(C(O)=NCCO)=C(O)O: NC(C(=O)O)C(=O)NCCO; -98.1; -97.2; >99
NC(C(=O)NCCO)=C(O)O: NC(C(=O)O)C(=O)NCCO; -48.1; -45.5; >99
N=C(C(O)=NCCO)C(O)O: NC(C(=O)O)C(=O)NCCO; -143.2; -138.9; >99